Computed electron affinities of radicals (isolated molecules, 298.15 K, from a machine-learned potential, ±0.02 eV):

radical	anion	electron affinity (eV)
CN(C)C1=C[N]c2cc(C(C)(C)C)ccc21	CN(C)c1c[n-]c2cc(C(C)(C)C)ccc12	1.912
[CH2]C(=O)OC1CC(=O)N(C=C)C1	C=CN1CC(OC([CH2-])=O)CC1=O	2.214
C=CN1CC(OC(C)=O)[CH]C1=O	C=CN1CC(OC(C)=O)[CH-]C1=O	2.392
[O]Cc1ccc2ccc(C=O)nc2c1	O=Cc1ccc2ccc(C[O-])cc2n1	2.543
BrC1=CC=N[N]1	Brc1ccn[n-]1	3.282